Calculated geometry (isolated molecules, Å, at the energy minimum)

**Cc1cc(/C=C/C2CCCCCCC2)sc1OC(F)(F)F, C16H21F3OS**

Rotational constants (GHz): 0.732, 0.093, 0.086

42
Cc1cc(/C=C/C2CCCCCCC2)sc1OC(F)(F)F C16H21F3OS
C 1.0144 4.4424 4.0324
C 1.1999 3.2787 3.1132
C 0.1938 2.7475 2.2520
C 0.6019 1.6844 1.4912
C -0.2027 0.9508 0.5284
C 0.2150 -0.0987 -0.1897
C -0.5853 -0.8749 -1.1940
C -0.5150 -2.3877 -0.8930
C 0.3082 -3.1731 -1.9109
C -0.0305 -2.8979 -3.3783
C -1.5175 -2.9080 -3.7537
C -2.2872 -1.5782 -3.6540
C -2.8924 -1.2113 -2.2925
C -2.0192 -0.3795 -1.3495
S 2.2551 1.2934 1.8105
C 2.3517 2.5694 2.9695
O 3.5568 2.8479 3.5892
C 3.7902 2.1873 4.7491
F 2.8446 2.4136 5.6580
F 3.8649 0.8710 4.5743
F 4.9433 2.6175 5.2225
H 0.4846 5.2466 3.5243
H 1.9728 4.8230 4.3766
H 0.4310 4.1565 4.9075
H -0.8082 3.1488 2.1936
H -1.2142 1.3220 0.4162
H 1.2363 -0.4483 -0.0514
H -0.0879 -0.7127 -2.1551
H -1.5254 -2.7956 -0.8631
H -0.1015 -2.5506 0.1037
H 1.3706 -2.9638 -1.7597
H 0.1761 -4.2393 -1.7115
H 0.4825 -3.6557 -3.9734
H 0.4002 -1.9445 -3.6940
H -1.5814 -3.2280 -4.7952
H -2.0443 -3.6737 -3.1751
H -3.1142 -1.6426 -4.3633
H -1.6507 -0.7636 -4.0141
H -3.2136 -2.1303 -1.7976
H -3.8070 -0.6403 -2.4632
H -2.5024 -0.3542 -0.3684
H -1.9932 0.6519 -1.7114

**Cc1cc(/C=C\C2CCCCCCC2)sc1OC(F)(F)F, C16H21F3OS**

Rotational constants (GHz): 0.437, 0.167, 0.138

42
Cc1cc(/C=C\C2CCCCCCC2)sc1OC(F)(F)F C16H21F3OS
C -0.5505 0.4736 5.4172
C -0.3019 0.4980 3.9438
C -0.3222 1.6675 3.1317
C -0.0607 1.4517 1.8017
C -0.0117 2.5043 0.7986
C 0.0994 2.4227 -0.5362
C 0.2046 1.1903 -1.3844
C 1.6950 0.9019 -1.6390
C 2.0157 -0.1618 -2.6818
C 1.5577 -1.5836 -2.3731
C 0.0455 -1.8388 -2.3373
C -0.7591 -1.1552 -3.4529
C -1.4671 0.1434 -3.0601
C -0.6136 1.3547 -2.6815
S 0.2403 -0.2285 1.5115
C -0.0157 -0.5899 3.1778
O 0.1631 -1.8812 3.6407
C -0.9205 -2.6919 3.5679
F -1.9654 -2.1983 4.2276
F -0.5852 -3.8470 4.1080
F -1.3081 -2.9044 2.3131
H -1.5910 0.7112 5.6365
H -0.3319 -0.5066 5.8329
H 0.0745 1.2098 5.9208
H -0.5242 2.6551 3.5218
H -0.0804 3.4946 1.2348
H 0.1354 3.3635 -1.0775
H -0.2282 0.3581 -0.8312
H 2.1607 1.8399 -1.9567
H 2.1643 0.6356 -0.6877
H 1.6172 0.1458 -3.6507
H 3.1009 -0.1809 -2.8057
H 1.9859 -2.2327 -3.1414
H 1.9961 -1.9060 -1.4248
H -0.3695 -1.5588 -1.3679
H -0.0970 -2.9183 -2.4091
H -1.5360 -1.8430 -3.7915
H -0.1190 -0.9818 -4.3225
H -2.1127 0.4378 -3.8911
H -2.1344 -0.0743 -2.2200
H 0.0472 1.6272 -3.5092
H -1.2977 2.1963 -2.5532

**Clc1ccnc(C2CC2)c1, C8H8ClN**

Rotational constants (GHz): 2.933, 0.629, 0.540

18
Clc1ccnc(C2CC2)c1 C8H8ClN
Cl -3.5932 -1.9666 0.4865
C -2.1287 -1.2878 -0.1256
C -1.7787 -1.4756 -1.4538
C -0.5883 -0.9013 -1.8798
N 0.2252 -0.1917 -1.0977
C -0.1291 -0.0216 0.1818
C 0.7796 0.7648 1.0422
C 1.5351 1.9250 0.4405
C 2.2676 0.6766 0.8031
C -1.3056 -0.5557 0.7116
H -2.4045 -2.0415 -2.1261
H -0.2739 -1.0193 -2.9087
H 0.4554 0.8727 2.0670
H 1.3611 2.1024 -0.6095
H 1.6671 2.7989 1.0591
H 2.9073 0.6864 1.6717
H 2.5722 0.0355 -0.0098
H -1.5685 -0.4011 1.7475